# Calculated torsional profiles of FCCc1ccc(Cl)cc1 (gas phase, the rest relaxed at each angle, atoms numbered as in the SMILES, hydrogens last, machine-learned potential, ±0.1 kcal/mol)

| C2-C3-C4-C5 angle (degrees) | relative energy (kcal/mol) |
| --- | --- |
| -120 | 0.3 |
| -60 | 0.3 |
| 0 | 1.2 |
| 60 | 0.3 |
| 120 | 0.3 |
| 180 | 1.2 |